Conformers (computed, gas phase, atoms numbered as in the SMILES, hydrogens last, ±0.004 eV)

**C=C/C=C(/COC)C(=O)[S@@](C)=O**

conformer: shape | relative energy (eV)
1: C1-C2-C3-C4 179°; C3-C4-C5-O6 -136°; C4-C5-O6-C7 -165°; C3-C4-C8-O9 36°; C4-C8-S10-C11 -119° | 0.000
2: C1-C2-C3-C4 179°; C3-C4-C5-O6 -130°; C4-C5-O6-C7 68°; C3-C4-C8-O9 49°; C4-C8-S10-C11 -111° | 0.022
3: C1-C2-C3-C4 -178°; C3-C4-C5-O6 117°; C4-C5-O6-C7 -71°; C3-C4-C8-O9 121°; C4-C8-S10-C11 -113° | 0.050
4: C1-C2-C3-C4 -178°; C3-C4-C5-O6 137°; C4-C5-O6-C7 -70°; C3-C4-C8-O9 -44°; C4-C8-S10-C11 -128° | 0.067
5: C1-C2-C3-C4 180°; C3-C4-C5-O6 23°; C4-C5-O6-C7 -179°; C3-C4-C8-O9 -28°; C4-C8-S10-C11 -134° | 0.109

**CC(C)[C@@H]1COC(=O)[C@H]1N(C)C**

1: C1-C2-C4-C5 -56°; C7-C9-N10-C11 49° | 0.000
2: C1-C2-C4-C5 76°; C7-C9-N10-C11 53° | 0.036
3: C1-C2-C4-C5 55°; C7-C9-N10-C11 -72° | 0.053
4: C1-C2-C4-C5 -174°; C7-C9-N10-C11 -51° | 0.069